Calculated conformers of CC(C)(C)c1cc(S)c(S)nc1C(=O)Nc1nnc(OCCl)o1 (gas phase, atoms numbered as in the SMILES, hydrogens last, machine-learned potential, ±0.1 kcal/mol)

{"conformer": "1", "shape": "C1-C2-C5-C6 -132°; C6-C7-S8-H34 -150°; C7-C9-S10-H35 -172°; N11-C12-C13-O14 -147°; C12-C13-N15-C16 -171°", "relative_energy_kcal_per_mol": 0.00}
{"conformer": "2", "shape": "C1-C2-C5-C6 -136°; C6-C7-S8-H34 -145°; C7-C9-S10-H35 -176°; N11-C12-C13-O14 -118°; C12-C13-N15-C16 6°", "relative_energy_kcal_per_mol": 0.69}
{"conformer": "3", "shape": "C1-C2-C5-C6 -135°; C6-C7-S8-H34 -146°; C7-C9-S10-H35 -177°; N11-C12-C13-O14 -121°; C12-C13-N15-C16 -2°", "relative_energy_kcal_per_mol": 0.72}
{"conformer": "4", "shape": "C1-C2-C5-C6 -130°; C6-C7-S8-H34 8°; C7-C9-S10-H35 20°; N11-C12-C13-O14 -155°; C12-C13-N15-C16 -172°", "relative_energy_kcal_per_mol": 1.22}
{"conformer": "5", "shape": "C1-C2-C5-C6 -132°; C6-C7-S8-H34 -150°; C7-C9-S10-H35 -172°; N11-C12-C13-O14 -150°; C12-C13-N15-C16 -170°", "relative_energy_kcal_per_mol": 2.18}